# Enthalpies of isomers of C15H16N2O (calculated, isolated molecules, 298.15 K, ±0.3 kcal/mol)

isomer: enthalpy above the lowest of these (kcal/mol)
- CC(=O)N[C@@H]1CCC=C[C@H]1c1ccc(C#N)cc1: 0.0
- CC(=O)N[C@@H]1CCC=C[C@@H]1c1ccc(C#N)cc1: 0.0